Computed vibrations (gas phase, harmonic)

CO[C@@H]1CCCOC[C@@H]1NC[C@H]1CCC[C@@]1(Cl)C(=O)OCN, C15H27ClN2O4

Frequencies (harmonic, cm-1): 18, 36, 47, 51, 56, 71, 90, 99, 103, 129, 136, 163, 184, 201, 207, 212, 230, 235, 237, 290, 303, 321, 325, 333, 359, 376, 388, 415, 438, 472, 487, 519, 526, 567, 594, 619, 668, 712, 728, 750, 778, 813, 827, 838, 856, 872, 876, 891, 904, 909, 923, 943, 949, 958, 977, 1006, 1018, 1024, 1050, 1057, 1061, 1073, 1108, 1119, 1144, 1155, 1158, 1168, 1180, 1181, 1184, 1191, 1207, 1222, 1229, 1238, 1263, 1281, 1283, 1291, 1296, 1309, 1315, 1315, 1325, 1335, 1350, 1352, 1360, 1367, 1377, 1386, 1396, 1402, 1405, 1412, 1422, 1426, 1437, 1479, 1479, 1490, 1492, 1499, 1501, 1509, 1511, 1513, 1514, 1517, 1522, 1544, 1673, 1753, 2957, 2990, 2993, 2998, 3000, 3038, 3040, 3052, 3052, 3061, 3061, 3065, 3067, 3083, 3087, 3092, 3098, 3103, 3109, 3110, 3122, 3132, 3132, 3177, 3513, 3543, 3636
Zero-point energy: 11.666 eV
Entropy at 298.15 K (vibrations below 60 cm^-1 counted as 60): 662.1 J/(mol K)
Rotational constants (GHz): 0.363, 0.204, 0.154

CO[C@@H]1CCCOC[C@H]1NC[C@@H]1CCC[C@]1(Cl)C(=O)OCN, C15H27ClN2O4

Frequencies (harmonic, cm-1): 23, 29, 41, 44, 72, 76, 88, 94, 108, 113, 117, 158, 166, 182, 200, 223, 228, 232, 258, 276, 289, 309, 328, 331, 346, 376, 396, 403, 419, 444, 474, 501, 543, 569, 588, 642, 679, 719, 731, 793, 799, 805, 826, 839, 841, 858, 874, 898, 899, 915, 923, 938, 943, 955, 978, 1001, 1016, 1023, 1037, 1054, 1066, 1071, 1117, 1127, 1142, 1148, 1152, 1158, 1178, 1188, 1193, 1201, 1203, 1219, 1225, 1230, 1258, 1266, 1270, 1274, 1300, 1310, 1312, 1318, 1322, 1337, 1348, 1353, 1362, 1366, 1374, 1377, 1393, 1396, 1404, 1410, 1416, 1426, 1433, 1480, 1482, 1485, 1488, 1496, 1502, 1510, 1512, 1514, 1516, 1519, 1524, 1558, 1679, 1758, 2994, 3001, 3004, 3009, 3025, 3040, 3042, 3046, 3053, 3060, 3061, 3068, 3073, 3076, 3086, 3088, 3089, 3101, 3106, 3108, 3121, 3135, 3135, 3170, 3504, 3538, 3629
Zero-point energy: 11.658 eV
Entropy at 298.15 K (vibrations below 60 cm^-1 counted as 60): 665.9 J/(mol K)
Rotational constants (GHz): 0.377, 0.190, 0.147

CO[C@@H]1CCCOCS1, C6H12O2S

Frequencies (harmonic, cm-1): 88, 119, 154, 188, 226, 262, 276, 335, 375, 410, 466, 524, 531, 667, 721, 788, 883, 919, 957, 1001, 1018, 1042, 1091, 1136, 1144, 1166, 1188, 1212, 1230, 1266, 1283, 1324, 1336, 1348, 1353, 1390, 1405, 1414, 1469, 1476, 1478, 1495, 1497, 1508, 1520, 2973, 2994, 2998, 3011, 3036, 3052, 3083, 3091, 3108, 3110, 3133, 3152
Zero-point energy: 4.924 eV
Entropy at 298.15 K (vibrations below 60 cm^-1 counted as 60): 395.2 J/(mol K)
Rotational constants (GHz): 2.260, 1.063, 0.835

CO[C@@H]1CCCS1, C5H10OS

Frequencies (harmonic, cm-1): 91, 133, 200, 210, 293, 380, 451, 504, 592, 697, 738, 851, 891, 911, 949, 998, 1056, 1059, 1136, 1152, 1184, 1191, 1227, 1244, 1272, 1309, 1345, 1368, 1372, 1475, 1479, 1490, 1498, 1507, 1519, 3002, 3033, 3059, 3063, 3068, 3070, 3110, 3120, 3132, 3148
Zero-point energy: 4.003 eV
Entropy at 298.15 K (vibrations below 60 cm^-1 counted as 60): 356.0 J/(mol K)
Rotational constants (GHz): 3.477, 1.882, 1.457

CO[C@@H]1CCCc2c1[nH]c(OCNO)c2[C@@H](C)N, C12H21N3O3

Frequencies (harmonic, cm-1): 34, 50, 52, 81, 88, 112, 133, 160, 169, 186, 205, 225, 251, 255, 270, 272, 307, 324, 366, 378, 406, 418, 436, 459, 466, 498, 511, 551, 619, 630, 683, 725, 736, 750, 793, 797, 818, 874, 908, 917, 923, 938, 960, 974, 997, 1010, 1028, 1080, 1100, 1109, 1125, 1132, 1146, 1168, 1179, 1186, 1198, 1213, 1215, 1228, 1233, 1270, 1277, 1310, 1325, 1341, 1348, 1371, 1378, 1388, 1394, 1397, 1414, 1426, 1474, 1477, 1483, 1488, 1490, 1497, 1498, 1502, 1504, 1510, 1520, 1521, 1587, 1594, 1643, 1660, 2937, 2994, 3000, 3008, 3028, 3036, 3036, 3051, 3059, 3065, 3085, 3093, 3112, 3140, 3142, 3164, 3402, 3470, 3470, 3557, 3679
Zero-point energy: 9.217 eV
Entropy at 298.15 K (vibrations below 60 cm^-1 counted as 60): 571.2 J/(mol K)
Rotational constants (GHz): 0.641, 0.282, 0.222

CO[C@@H]1CCCc2c1csc2F, C9H11FOS

Frequencies (harmonic, cm-1): 68, 90, 112, 186, 204, 239, 244, 285, 315, 349, 404, 421, 457, 514, 527, 557, 658, 678, 722, 757, 842, 855, 869, 907, 939, 961, 1008, 1081, 1099, 1130, 1150, 1180, 1186, 1192, 1203, 1240, 1260, 1289, 1349, 1359, 1376, 1381, 1392, 1440, 1476, 1480, 1491, 1497, 1503, 1522, 1524, 1635, 2993, 2997, 3025, 3039, 3057, 3064, 3084, 3100, 3108, 3138, 3243
Zero-point energy: 5.049 eV
Entropy at 298.15 K (vibrations below 60 cm^-1 counted as 60): 430.7 J/(mol K)
Rotational constants (GHz): 1.243, 0.690, 0.493